Tautomers (calculated, isolated molecules, 298.15 K, from a machine-learned potential, ±0.5 kcal/mol)

tautomer A: tautomer B; ΔH (A to B) (kcal/mol); ΔG (A to B) (kcal/mol)
O=C(CS)Nc1cccc(O)c1: OC1=CC(N=C(O)C=S)=CCC1; 43.4; 43.8
O=C(CS)Nc1cccc(O)c1: Oc1cccc(NC(O)C=S)c1; 28.4; 28.7
O=C(CS)Nc1cccc(O)c1: O=C(CS)N=C1C=CCC(O)=C1; 27.1; 26.7
O=C(CS)Nc1cccc(O)c1: OC1=CC=CC(=NC(O)=CS)C1; 44.3; 44.2